Reaction thermochemistry, calculated (gas phase, 298.15 K, from a machine-learned potential, ±3 kJ/mol)

reaction: type; heat of reaction (kJ/mol); Gibbs energy of reaction (kJ/mol); log10 K
- CN(C)N1CCC(c2ccccc2)CC1=O + nitric acid, O[N+](=O)[O-] ⇌ CN(C)N1CCC(c2ccccc2[N+](=O)[O-])CC1=O + water, O: nitration of the aromatic ring with nitric acid; -114.8; -106.9; 18.7
- CN(C)N1CCC(c2ccccc2)CC1=O + chlorine, ClCl ⇌ CN(C)N1C(=O)CC(c2ccccc2)CC1Cl + hydrogen chloride, Cl: chlorination of a saturated carbon; -138.5; -134.2; 23.5
- CN1CCC(C#N)CC1=O + methane, C ⇌ hydrogen cyanide, C#N + CC1CCN(C)C(=O)C1: exchange of groups with methane; 30.7; 29.3; -5.1
- CN1CCC(C#N)CC1=O + chlorine, ClCl ⇌ CN1CCC(Cl)(C#N)CC1=O + hydrogen chloride, Cl: chlorination of a saturated carbon; -110.1; -107.2; 18.8
- CN1CCC(C(F)(F)F)CC1=O + methane, C ⇌ CC1CCN(C)C(=O)C1 + fluoroform, FC(F)F: exchange of groups with methane; 34.6; 27.6; -4.8
- CN1CCC(C(F)(F)F)CC1=O + chlorine, ClCl ⇌ CN1CCC(C(F)(F)F)C(Cl)C1=O + hydrogen chloride, Cl: chlorination of a saturated carbon; -98.7; -95.6; 16.7
- CN1CCC(CO)CC1=O + chlorine, ClCl ⇌ O=C1CC(CO)CCN1CCl + hydrogen chloride, Cl: chlorination of a saturated carbon; -128.0; -123.5; 21.6
- CN1CCC(CO)CC1=O ⇌ CN1CCC(C=O)CC1=O + hydrogen, [H][H]: loss of hydrogen from the alcohol; 75.6; 38.7; -6.8
- CN1CCC(Cc2ccccc2)CC1=O + methane, C ⇌ CC1CCN(C)C(=O)C1 + toluene, Cc1ccccc1: exchange of groups with methane; 14.1; 1.2; -0.2
- CN1CCC(Cc2ccccc2)CC1=O + chlorine, ClCl ⇌ CN1CC(Cl)C(Cc2ccccc2)CC1=O + hydrogen chloride, Cl: chlorination of a saturated carbon; -129.5; -125.5; 22.0
- CN1CCC(F)CC1=O + chlorine, ClCl ⇌ CN1CCC(F)(Cl)CC1=O + hydrogen chloride, Cl: chlorination of a saturated carbon; -133.6; -129.7; 22.7
- CN1CCC(F)CC1=O + chlorine, ClCl ⇌ O=C1CC(F)CCN1CCl + hydrogen chloride, Cl: chlorination of a saturated carbon; -125.5; -121.4; 21.3